Computed geometry and vibrations (gas phase, Å, at the energy minimum)

**CN(C)[C@]12CNCC[C@H]1CCC[C@@H]2NN, C11H24N4**

Vibrational wavenumbers, cm⁻¹: 65, 106, 115, 147, 179, 191, 203, 229, 245, 274, 290, 319, 332, 342, 353, 374, 394, 404, 447, 460, 482, 516, 524, 565, 582, 636, 715, 812, 824, 840, 856, 882, 895, 919, 932, 937, 968, 994, 1016, 1039, 1048, 1072, 1076, 1083, 1108, 1118, 1124, 1139, 1158, 1170, 1173, 1189, 1191, 1201, 1225, 1242, 1250, 1283, 1296, 1297, 1304, 1323, 1336, 1348, 1355, 1375, 1381, 1387, 1392, 1407, 1424, 1433, 1448, 1476, 1479, 1485, 1488, 1498, 1500, 1505, 1508, 1511, 1513, 1520, 1533, 1541, 1677, 2931, 2942, 2943, 2961, 2986, 3024, 3029, 3039, 3044, 3045, 3071, 3072, 3082, 3082, 3084, 3085, 3097, 3101, 3129, 3161, 3405, 3533, 3534, 3568
Zero-point energy: 951 kJ/mol
Entropy at 298.15 K (vibrations below 60 cm^-1 counted as 60): 488.6 J/(mol K)
Rotational constants (GHz): 0.650, 0.590, 0.556

39
C11H24N4
H -0.5322 0.5954 2.3884
C 0.3448 0.3813 1.7582
H -0.7446 -0.2309 -3.5097
C 1.0148 -0.4637 -0.5540
H 0.6891 2.2957 -0.9993
H 0.3436 0.9624 -2.8357
H 0.9212 -0.3870 2.2729
H 3.4255 -0.3838 -1.0187
C -0.3220 0.1354 -2.5732
H -0.1221 -1.8482 -1.7288
H -1.1915 -3.2676 1.1486
H -0.8017 3.1425 -0.6346
N 1.1847 1.5599 1.5842
H -0.4502 2.9075 1.7531
H -2.9760 -0.3492 0.4474
N -1.0794 -1.2834 0.5489
N 3.2640 -1.3267 -0.6675
H 2.2142 -1.1021 0.9552
C -0.5151 -2.4211 1.2659
H -2.9307 -1.9368 1.1847
H 1.3309 -1.2446 -2.5296
H -0.4018 -2.2399 2.3456
N 2.0070 -1.3884 0.0084
H -1.9445 1.4931 -2.1239
C -1.4422 0.6373 -1.6658
C 0.4910 -0.9616 -1.8929
C 0.3969 2.6812 1.0857
C -0.1404 2.3423 -0.2945
H -2.3710 -0.5415 2.1036
C -0.1662 -0.1274 0.3988
H -2.1839 -0.1562 -1.5634
C -2.3940 -0.9931 1.1013
H 3.2102 -1.9373 -1.4702
H 0.4500 -2.6880 0.8500
H 1.5278 0.4906 -0.7287
H -1.8076 1.2471 0.3559
C -0.9413 1.0355 -0.2760
H 1.6108 1.8056 2.4671
H 1.0317 3.5657 1.0423

**CN(C)[C@]12CNCC[C@@H]1CCC[C@H]2NN, C11H24N4**

Vibrational wavenumbers, cm⁻¹: 75, 89, 136, 160, 169, 205, 217, 250, 279, 292, 308, 329, 344, 345, 355, 362, 382, 403, 412, 452, 466, 499, 537, 576, 602, 658, 694, 812, 820, 838, 857, 872, 896, 910, 921, 969, 978, 997, 1016, 1041, 1049, 1054, 1067, 1078, 1114, 1120, 1130, 1135, 1146, 1164, 1178, 1184, 1186, 1208, 1219, 1230, 1259, 1280, 1302, 1309, 1311, 1328, 1344, 1353, 1357, 1372, 1377, 1393, 1400, 1403, 1412, 1425, 1441, 1473, 1481, 1485, 1488, 1493, 1498, 1500, 1504, 1508, 1515, 1526, 1530, 1542, 1681, 2929, 2947, 2949, 2961, 2999, 3007, 3029, 3036, 3043, 3052, 3069, 3070, 3072, 3082, 3087, 3088, 3102, 3124, 3127, 3163, 3410, 3526, 3551, 3565
Zero-point energy: 951 kJ/mol
Entropy at 298.15 K (vibrations below 60 cm^-1 counted as 60): 484.4 J/(mol K)
Rotational constants (GHz): 0.805, 0.513, 0.506

39
C11H24N4
H -0.7991 -2.6300 -2.1226
C -2.1262 0.2693 0.4942
H 1.7144 2.0425 0.6923
H 0.8710 -1.5428 -3.1191
H -1.8566 2.3898 0.6822
H 2.4922 -2.0837 1.4623
H -1.2709 1.0655 -2.0047
H 1.9199 -1.9193 -1.7464
C -1.0207 1.7496 -1.1945
H 0.1381 4.1265 -0.1489
H -1.3618 -1.2208 2.7230
H -0.0095 -2.9640 -0.5712
H 1.0032 -0.9862 3.0471
C 1.2226 -1.1746 -2.1552
C 0.6769 -1.7422 2.3146
C 0.3431 -0.0946 -0.1197
C -2.0841 1.6695 -0.1069
C -0.6049 -2.2309 -1.1257
H -2.8223 0.2396 1.3361
H -2.4997 -0.4334 -0.2522
H 1.3005 3.5988 -1.1607
C 1.6723 -0.4549 0.5678
H 0.6914 -2.7134 2.8085
H -1.5650 -2.1116 -0.6374
C -0.7398 -0.1352 0.9882
N 0.0683 -0.9526 -1.2978
H 2.4929 -0.4410 -0.1490
H -0.9841 2.7532 -1.6211
N 0.8160 2.3256 0.3320
C 0.3653 1.3616 -0.6804
H 1.7713 -0.2537 -2.3359
H -0.4232 0.6727 1.6581
N 1.5744 -1.7821 1.1636
H -3.0580 1.9366 -0.5202
H 1.0564 1.3869 -1.5365
H 1.8939 0.2943 1.3422
N 1.0247 3.6423 -0.1811
H -1.1520 -2.2557 1.3257
C -0.7307 -1.4017 1.8495

**CC(=O)Oc1ccc([N+](=O)[O-])nc1, C7H6N2O4**

Vibrational wavenumbers, cm⁻¹: 28, 42, 54, 85, 97, 161, 234, 285, 333, 391, 424, 430, 509, 531, 590, 593, 639, 691, 718, 785, 822, 865, 878, 922, 952, 992, 1027, 1040, 1072, 1133, 1172, 1234, 1255, 1296, 1329, 1382, 1411, 1425, 1479, 1486, 1500, 1607, 1628, 1654, 1834, 3069, 3144, 3188, 3196, 3237, 3251
Zero-point energy: 348 kJ/mol
Entropy at 298.15 K (vibrations below 60 cm^-1 counted as 60): 451.9 J/(mol K)
Rotational constants (GHz): 2.868, 0.371, 0.339

19
C7H6N2O4
H -2.0528 -0.4183 1.1641
C 0.6590 0.6819 -0.5346
H 1.7276 0.5580 -0.5992
O 0.4600 -0.8897 1.3170
O -1.4697 3.2064 -2.9202
C -0.0916 -0.0389 0.3825
H 2.3152 -1.9852 2.7907
C -1.3865 1.6569 -1.2147
C -0.0130 1.5632 -1.3688
N -2.1342 2.5973 -2.0903
O -3.3320 2.7007 -1.9285
O 1.7122 -1.9536 -0.2401
H 0.9730 -3.0942 2.5590
N -2.1156 0.9876 -0.3495
C 1.8300 -2.6388 2.0685
C 1.3692 -1.8303 0.8985
C -1.4686 0.1391 0.4448
H 0.4972 2.1587 -2.1071
H 2.5207 -3.4007 1.7279

**c1nnc(OCCCCC[C@H]2CCCCOC2)[nH]1, C13H23N3O2**

Vibrational wavenumbers, cm⁻¹: 34, 42, 56, 78, 93, 106, 135, 153, 159, 168, 183, 246, 261, 274, 301, 332, 360, 393, 401, 444, 466, 496, 544, 569, 653, 655, 680, 717, 746, 749, 763, 785, 801, 828, 840, 867, 900, 915, 938, 952, 969, 973, 989, 1025, 1030, 1044, 1046, 1064, 1078, 1088, 1094, 1100, 1120, 1140, 1148, 1168, 1188, 1208, 1220, 1238, 1247, 1262, 1281, 1292, 1303, 1307, 1319, 1327, 1343, 1351, 1376, 1378, 1385, 1389, 1393, 1405, 1410, 1413, 1419, 1423, 1431, 1459, 1480, 1488, 1492, 1494, 1500, 1506, 1506, 1510, 1517, 1520, 1548, 1612, 2987, 2998, 3010, 3015, 3023, 3026, 3030, 3032, 3036, 3047, 3062, 3065, 3067, 3074, 3075, 3080, 3091, 3093, 3095, 3106, 3136, 3271, 3475
Zero-point energy: 957 kJ/mol
Entropy at 298.15 K (vibrations below 60 cm^-1 counted as 60): 554.1 J/(mol K)
Rotational constants (GHz): 0.668, 0.268, 0.227

41
C13H23N3O2
H -0.5705 0.4042 1.2432
H -1.3200 2.8808 -1.1304
H -2.2290 -0.4974 -0.3426
H 1.9835 0.4164 -0.8402
H 2.2288 3.4520 0.2933
H 1.4084 3.9765 -1.9754
C 0.5350 -2.8882 1.0093
C 2.0598 0.6064 0.2329
H -1.0107 2.0983 1.0088
N -3.7003 -2.0767 1.9813
H 0.1203 2.6324 -3.3056
C -2.2869 -2.4851 0.4052
C -0.9876 1.9591 -1.6201
C 1.3022 3.0135 -0.0839
C 1.0582 1.6890 0.6458
H 0.6912 1.1454 -2.5917
N -2.8752 -3.0470 1.4223
H 1.4168 -0.5412 1.9496
H 0.5072 3.7104 0.1949
H 2.8736 -1.1503 1.2077
C -3.5578 -0.9943 1.2683
H 0.1668 -4.2543 -0.6288
H -0.8236 -4.5700 0.8138
H 0.2359 -1.2103 -0.2853
C 1.4136 2.9482 -1.6100
H 1.3508 -3.4917 1.4150
H 3.0589 1.0159 0.3997
H 2.3891 2.5431 -1.8813
O -0.9297 0.9048 -0.6638
O -1.4115 -3.0318 -0.4440
C 0.3303 2.1466 -2.3508
H -4.0696 -0.0643 1.4395
H -0.0262 -2.5061 1.8665
C -0.4088 1.2742 0.6064
N -2.6752 -1.1935 0.2462
H 1.2320 1.8845 1.7115
H 1.6800 -2.1131 -0.6407
C -0.3703 -3.7954 0.1979
C 1.0721 -1.7284 0.1837
C 1.8955 -0.7221 0.9819
H -1.7574 1.6597 -2.3300